Reaction enthalpies from bond strengths, computed (isolated molecules, 298.15 K, bond dissociation enthalpies in kJ/mol, ±2 kJ/mol)

C#CCC(C)CNC(C)=O + methane (C) → CCC(C)CNC(C)=O + acetylene (C#C); broken C-C in C#CCC(C)CNC(C)=O 529.4, C-H in methane (C) 438.0; formed C-C in CCC(C)CNC(C)=O 372.8, C-H in acetylene (C#C) 557.2; ΔH 967.4 - 930.0 = 37.4 kJ/mol